**Calculated electron affinities of radicals (gas phase, 298.15 K, from a machine-learned potential, ±0.4 kcal/mol)**

radical	anion	electron affinity (kcal/mol)
[NH]CC(=O)OCCl	[NH-]CC(=O)OCCl	31.6
N[CH]C(=O)OCCl	N[CH-]C(=O)OCCl	33.7